**Tautomers (computed, isolated molecules, 298.15 K, ±0.02 eV)**

tautomer A: tautomer B, ΔH (A to B) (eV), ΔG (A to B) (eV)
CC(=O)C1CC=C(O)C(=CO)C1: CC(=O)C1CCC(=O)C(C=O)C1, -0.452, -0.467
CC(O)=C1CCC(O)=C(C=O)C1: CC(=O)C1CCC(=O)C(C=O)C1, -0.308, -0.346
C=C(O)C1CCC(O)=C(C=O)C1: CC(=O)C1CCC(=O)C(C=O)C1, -0.290, -0.354
CC(O)=C1CCC(=O)C(C=O)C1: CC(=O)C1CCC(=O)C(C=O)C1, -0.413, -0.465
CC(O)=C1CCC(O)=C(Cc2ccccc2)C1: CC(=O)C1CCC(=O)C(Cc2ccccc2)C1, -0.861, -0.869
C=C(O)C1CC=C(O)C(Cc2ccccc2)C1: CC(=O)C1CCC(=O)C(Cc2ccccc2)C1, -0.923, -0.962
C=C(O)C1CCC(O)=C(Cc2ccccc2)C1: CC(=O)C1CCC(=O)C(Cc2ccccc2)C1, -0.882, -0.928
CC(=O)C1CC=C(O)C(Cc2ccccc2)C1: CC(=O)C1CCC(=O)C(Cc2ccccc2)C1, -0.409, -0.440
C=C(O)C1CC=C(O)C(Cl)C1: CC(=O)C1CCC(=O)C(Cl)C1, -0.830, -0.861
CC(O)=C1CCC(O)=C(Cl)C1: CC(=O)C1CCC(=O)C(Cl)C1, -0.702, -0.710
C=C(O)C1CCC(=O)C(Cl)C1: CC(=O)C1CCC(=O)C(Cl)C1, -0.489, -0.526
CC(O)=C1CCC(=O)C(Cl)C1: CC(=O)C1CCC(=O)C(Cl)C1, -0.475, -0.483
CC(O)=C1CCC(O)=C(N(C)C)C1: CC(=O)C1CCC(=O)C(N(C)C)C1, -0.673, -0.666
CC(=O)C1CCC(O)=C(N(C)C)C1: CC(=O)C1CCC(=O)C(N(C)C)C1, -0.168, -0.159
C=C(O)C1CCC(=O)C(N(C)C)C1: CC(=O)C1CCC(=O)C(N(C)C)C1, -0.531, -0.547
C=C(O)C1CC=C(O)C(N(C)C)C1: CC(=O)C1CCC(=O)C(N(C)C)C1, -0.822, -0.863